Conformers of O=C[C@@H]([SiH3])/C=C/O (calculated, gas phase, atoms numbered as in the SMILES, hydrogens last, ±0.4 kJ/mol):

conformer: shape, relative energy (kJ/mol)
- 1: O1-C2-C3-Si4 -103°; C2-C3-C5-C6 143°; C5-C6-O7-H15 1°, 0.00
- 2: O1-C2-C3-Si4 87°; C2-C3-C5-C6 121°; C5-C6-O7-H15 0°, 4.18
- 3: O1-C2-C3-Si4 -103°; C2-C3-C5-C6 140°; C5-C6-O7-H15 176°, 6.55
- 4: O1-C2-C3-Si4 88°; C2-C3-C5-C6 124°; C5-C6-O7-H15 178°, 7.54
- 5: O1-C2-C3-Si4 3°; C2-C3-C5-C6 -40°; C5-C6-O7-H15 178°, 10.46